Bond strengths of COC1(NO)CCOCC1C (computed, isolated molecules, 298.15 K, ±0.5 kcal/mol)

bond: radicals formed; bond dissociation enthalpy (kcal/mol)
C-H: COC1(NO)[CH]COCC1C + hydrogen atom, [H]; 101.4
C-H: [CH2]C1COCCC1(NO)OC + hydrogen atom, [H]; 101.0
C-H: COC1(NO)CCOC[C]1C + hydrogen atom, [H]; 97.7
C-H: [CH2]OC1(NO)CCOCC1C + hydrogen atom, [H]; 96.2
C-H: COC1(NO)C[CH]OCC1C + hydrogen atom, [H]; 96.1
C-H: COC1(NO)CCO[CH]C1C + hydrogen atom, [H]; 95.5
C-C: COC1(NO)[CH]COCC1 + methyl radical, [CH3]; 90.4
C-O: methoxy radical, C[O] + CC1COCC[C]1NO; 84.6
N-H: COC1([N]O)CCOCC1C + hydrogen atom, [H]; 82.6
C-O: methyl radical, [CH3] + CC1COCCC1([O])NO; 82.3
O-H: COC1(N[O])CCOCC1C + hydrogen atom, [H]; 74.3
C-N: CO[C]1CCOCC1C + [NH]O; 69.5
N-O: COC1([NH])CCOCC1C + hydroxyl radical, [OH]; 62.3